Conformers, computed (isolated molecules, atoms numbered as in the SMILES, hydrogens last, from a machine-learned potential, ±0.1 kcal/mol):

O=CCOC(=O)c1c(Cl)cccc1/C=N/O:

conformer: shape | relative energy (kcal/mol)
1: O1-C2-C3-O4 1°; C2-C3-O4-C5 -75°; C3-O4-C5-O6 -2°; O4-C5-C7-C8 75°; C12-C13-C14-N15 11° | 0.00
2: O1-C2-C3-O4 10°; C2-C3-O4-C5 78°; C3-O4-C5-O6 -3°; O4-C5-C7-C8 -89°; C12-C13-C14-N15 175°; hydrogen bond O16-H···O1 2.09 Å | 0.00
3: O1-C2-C3-O4 -103°; C2-C3-O4-C5 -64°; C3-O4-C5-O6 -10°; O4-C5-C7-C8 99°; C12-C13-C14-N15 -177°; hydrogen bond O16-H···O1 2.13 Å | 0.80
4: O1-C2-C3-O4 173°; C2-C3-O4-C5 173°; C3-O4-C5-O6 5°; O4-C5-C7-C8 70°; C12-C13-C14-N15 -8° | 1.77
5: O1-C2-C3-O4 0°; C2-C3-O4-C5 -76°; C3-O4-C5-O6 -2°; O4-C5-C7-C8 -66°; C12-C13-C14-N15 8° | 1.95

CN(C)c1ccccc1NN:

1: C1-N2-C4-C5 106°; C8-C9-N10-N11 25°; C9-N10-N11-H23 -85° | 0.00
2: C1-N2-C4-C5 23°; C8-C9-N10-N11 -23°; C9-N10-N11-H23 153° | 1.00
3: C1-N2-C4-C5 14°; C8-C9-N10-N11 -121°; C9-N10-N11-H23 -76° | 2.73

COC(=O)N1CC[C@@H](NC(C)=O)C1:

1: C1-O2-C3-O4 0°; O2-C3-N5-C6 3°; C7-C8-N9-C10 -76°; C8-N9-C10-C11 -177° | 0.00
2: C1-O2-C3-O4 0°; O2-C3-N5-C6 -177°; C7-C8-N9-C10 -174°; C8-N9-C10-C11 -177° | 0.42
3: C1-O2-C3-O4 0°; O2-C3-N5-C6 180°; C7-C8-N9-C10 -172°; C8-N9-C10-C11 180° | 0.43
4: C1-O2-C3-O4 0°; O2-C3-N5-C6 -2°; C7-C8-N9-C10 -81°; C8-N9-C10-C11 177° | 0.72
5: C1-O2-C3-O4 0°; O2-C3-N5-C6 -177°; C7-C8-N9-C10 -83°; C8-N9-C10-C11 174° | 0.95

N#Cc1ccc(-c2ncccc2CO)cc1:

1: C5-C6-C7-N8 41°; C11-C12-C13-O14 86°; C12-C13-O14-H24 -175° | 0.00
2: C5-C6-C7-N8 42°; C11-C12-C13-O14 72°; C12-C13-O14-H24 45° | 1.42
3: C5-C6-C7-N8 52°; C11-C12-C13-O14 -111°; C12-C13-O14-H24 54° | 2.03

C1=CCN(Oc2ccccc2)C=C1:

1: C3-N4-O5-C6 101°; N4-O5-C6-C7 -176° | 0.00
2: C3-N4-O5-C6 118°; N4-O5-C6-C7 96° | 4.09

C=C[C@@H](N/C=C/Br)c1ccc(Cl)cc1:

1: C1-C2-C3-N4 117°; C2-C3-N4-C5 -164°; C3-N4-C5-C6 -15°; C2-C3-C8-C9 87° | 0.00
2: C1-C2-C3-N4 134°; C2-C3-N4-C5 -77°; C3-N4-C5-C6 13°; C2-C3-C8-C9 -71° | 1.18
3: C1-C2-C3-N4 119°; C2-C3-N4-C5 -175°; C3-N4-C5-C6 141°; C2-C3-C8-C9 -82° | 1.43
4: C1-C2-C3-N4 122°; C2-C3-N4-C5 -67°; C3-N4-C5-C6 -12°; C2-C3-C8-C9 -165° | 1.61
5: C1-C2-C3-N4 120°; C2-C3-N4-C5 62°; C3-N4-C5-C6 18°; C2-C3-C8-C9 23° | 2.25